# Geometry, computed (isolated molecules, Å, at the energy minimum)

24
C8H13NO2
C 0.910 -3.008 -0.333
H -1.168 -0.383 3.303
H -0.372 2.387 -3.266
C -0.705 2.803 -0.755
H -0.326 0.623 -3.264
N -0.666 1.512 -1.412
H 1.059 1.539 -2.641
H -1.209 3.523 -1.397
H 0.967 -3.793 0.404
C 0.196 -0.715 -0.942
C -0.036 1.514 -2.712
C -0.433 0.427 -0.600
H -0.842 0.533 0.397
H 0.296 3.181 -0.522
O -0.256 -1.695 1.222
C 0.495 -1.087 2.177
H 1.329 -3.175 -1.313
H 0.636 -0.843 -1.921
C 0.332 -1.841 -0.044
H 0.344 -0.555 4.226
C -0.281 -0.994 3.458
H -1.266 2.718 0.174
O 1.610 -0.685 2.000
H -0.614 -1.985 3.759
SMILES: C=C(/C=C/N(C)C)OC(C)=O

24
C8H13NO2
C -0.110 -0.434 -1.544
H 0.276 -2.467 -1.565
H 1.062 2.270 -0.010
C 0.285 -1.576 -0.955
H -1.871 1.426 -1.959
N -0.122 0.848 -0.977
C -1.081 0.746 2.363
H -0.383 2.015 -2.736
C 1.190 1.371 -0.612
C -0.869 1.805 -1.773
C 1.338 -2.856 0.877
H 1.640 -3.630 0.189
H 1.576 -2.958 1.924
O 0.387 -0.776 1.348
H -0.438 0.700 3.239
H -0.482 -0.497 -2.564
C 0.682 -1.784 0.429
H 1.738 0.641 -0.026
H -0.954 2.741 -1.223
H 1.778 1.630 -1.501
H -0.769 1.595 1.758
H -2.118 0.863 2.656
C -0.933 -0.497 1.543
O -1.823 -1.178 1.120
SMILES: C=C(/C=C\N(C)C)OC(C)=O

29
C12H15NO
H 4.664 2.041 -0.416
C 2.732 1.161 -0.131
H 0.262 2.815 -0.167
O 0.610 0.197 0.385
H -0.524 -1.836 0.119
H -4.272 -2.785 -1.359
C -3.569 -1.958 -1.298
H -3.320 -1.628 -2.315
H -1.418 2.536 -0.905
H -2.391 0.316 -1.031
C -1.934 -3.716 -0.887
H -4.053 -1.133 -0.778
H 2.678 0.705 -1.109
C -1.518 -0.118 -0.566
C 1.700 1.560 2.018
C -1.426 -1.441 -0.328
H -2.737 -4.433 -0.729
H 0.858 1.412 2.680
C 3.874 2.484 1.531
H -1.105 -3.976 -0.232
C 2.806 2.308 2.405
H 4.734 3.062 1.836
N -2.402 -2.384 -0.563
C -0.467 0.818 -0.207
C -0.534 2.138 -0.434
H -1.593 -3.797 -1.926
H 2.835 2.751 3.390
C 1.676 0.992 0.753
C 3.835 1.909 0.264
SMILES: C=C(/C=C/N(C)C)Oc1ccccc1

29
C12H15NO
C -1.838 -0.572 0.664
H -2.427 -0.582 -0.241
C -0.917 0.445 0.887
H -2.710 -2.360 1.449
H -1.380 -2.328 3.537
H 3.071 1.202 -1.028
H 0.510 1.300 2.227
C -1.965 2.219 -1.805
C 2.562 -1.257 -0.646
C -1.106 1.322 -1.307
H -1.159 -0.161 -2.868
N 1.570 -0.237 -0.896
C -0.554 0.196 -2.047
C 0.571 -0.511 -1.789
H 2.892 -1.202 0.392
H 1.423 1.821 -1.225
H 2.129 -2.241 -0.805
O -0.716 1.484 0.017
H -2.386 2.984 -1.172
H 2.010 1.382 0.381
C -1.993 -1.569 1.623
C -0.178 0.482 2.066
H 0.710 -1.436 -2.339
H 3.440 -1.140 -1.292
C -0.347 -0.515 3.016
H 0.228 -0.481 3.931
C 2.038 1.116 -0.675
H -2.228 2.191 -2.851
C -1.250 -1.552 2.797
SMILES: C=C(/C=C\N(C)C)Oc1ccccc1

15
C5H6F3N
H 0.913 -0.988 -1.230
H 3.360 0.729 0.753
H 1.106 0.816 1.243
N 2.795 -0.008 0.372
C -1.497 0.613 0.737
F -1.050 1.878 0.671
H -2.798 -0.749 -1.140
C -0.902 -0.244 -0.348
C -1.728 -0.855 -1.208
F -2.828 0.671 0.681
F -1.179 0.158 1.959
C 0.544 -0.367 -0.421
C 1.430 0.196 0.419
H 3.157 -0.372 -0.493
H -1.325 -1.477 -1.994
SMILES: C=C(/C=C/N)C(F)(F)F

22
C8H13N
C 1.464 0.666 2.157
H 0.408 -1.910 -0.752
C 1.440 0.184 0.693
C -0.943 0.450 -0.402
H 1.983 -0.725 0.442
H 0.636 -3.015 -2.783
C -1.725 1.543 -0.437
H 1.733 0.978 0.006
C -0.007 1.098 1.987
H -0.691 0.960 2.821
H -1.794 2.222 0.399
C -0.109 0.118 0.798
N -0.219 -2.505 -2.644
H -0.578 -2.138 -3.511
H -2.321 1.767 -1.311
H -0.061 2.130 1.643
H -1.484 -0.165 -2.413
H 1.553 -0.174 2.845
H 2.189 1.428 2.431
C -0.892 -0.448 -1.549
C -0.190 -1.592 -1.595
H -0.392 -0.870 1.175
SMILES: C=C(/C=C/N)C1CCC1